Electron affinities of radicals (calculated, gas phase, 298.15 K, ±0.5 kcal/mol)

{"radical": "CCc1nc([N]C(C)=O)co1", "anion": "CCc1nc([N-]C(C)=O)co1", "electron_affinity_kcal_per_mol": 60.8}
{"radical": "[CH2]C(=O)Nc1coc(CC)n1", "anion": "[CH2-]C(=O)Nc1coc(CC)n1", "electron_affinity_kcal_per_mol": 42.2}